**Computed enthalpies of homolysis (isolated molecules, 298.15 K, from a machine-learned potential, ±0.02 eV)**

**COC(=O)c1cc(S)ccc1Cc1ccccc1**

bond: radicals formed; enthalpy of homolysis (eV)
C-H: COC(=O)c1[c]c(S)ccc1Cc1ccccc1 + hydrogen atom ([H]); 4.909
C-H: COC(=O)c1cc(S)ccc1Cc1[c]cccc1 + hydrogen atom ([H]); 4.903
C-H: COC(=O)c1cc(S)ccc1Cc1cc[c]cc1 + hydrogen atom ([H]); 4.892
C-H: COC(=O)c1cc(S)[c]cc1Cc1ccccc1 + hydrogen atom ([H]); 4.891
C-H: COC(=O)c1cc(S)c[c]c1Cc1ccccc1 + hydrogen atom ([H]); 4.887
C-H: COC(=O)c1cc(S)ccc1Cc1c[c]ccc1 + hydrogen atom ([H]); 4.874
C-C: CO[C]=O + Sc1c[c]c(Cc2ccccc2)cc1; 4.596
C-H: [CH2]OC(=O)c1cc(S)ccc1Cc1ccccc1 + hydrogen atom ([H]); 4.308
C-O: methoxy radical (C[O]) + O=[C]c1cc(S)ccc1Cc1ccccc1; 4.305
C-C: COC(=O)c1[c]ccc(S)c1 + benzyl radical ([CH2]c1ccccc1); 3.934
C-C: [CH2]c1ccc(S)cc1C(=O)OC + phenyl radical ([c]1ccccc1); 3.916
C-S: COC(=O)c1c[c]ccc1Cc1ccccc1 + sulfanyl radical ([SH]); 3.811
C-O: methyl radical ([CH3]) + [O]C(=O)c1cc(S)ccc1Cc1ccccc1; 3.772
C-H: COC(=O)c1cc(S)ccc1[CH]c1ccccc1 + hydrogen atom ([H]); 3.642
S-H: COC(=O)c1cc([S])ccc1Cc1ccccc1 + hydrogen atom ([H]); 3.473

**COS(=O)(=O)O**

O-H: COS([O])(=O)=O + hydrogen atom ([H]); 4.722
C-H: [CH2]OS(=O)(=O)O + hydrogen atom ([H]); 4.410
O-S: CO[S](=O)=O + hydroxyl radical ([OH]); 4.048
C-O: methyl radical ([CH3]) + [O]S(=O)(=O)O; 3.840
O-S: methoxy radical (C[O]) + O=[S](=O)O; 3.675

**Clc1ccc(-c2ccccc2)nc1**

C-C: Clc1cc[c]nc1 + phenyl radical ([c]1ccccc1); 4.987
C-H: Clc1[c]cc(-c2ccccc2)nc1 + hydrogen atom ([H]); 4.937
C-H: Clc1ccc(-c2cc[c]cc2)nc1 + hydrogen atom ([H]); 4.898
C-H: Clc1ccc(-c2c[c]ccc2)nc1 + hydrogen atom ([H]); 4.885
C-H: Clc1c[c]c(-c2ccccc2)nc1 + hydrogen atom ([H]); 4.840
C-H: Clc1ccc(-c2[c]cccc2)nc1 + hydrogen atom ([H]); 4.828
C-H: Clc1[c]nc(-c2ccccc2)cc1 + hydrogen atom ([H]); 4.686
C-Cl: chlorine atom ([Cl]) + [c]1ccc(-c2ccccc2)nc1; 4.207

**c1nc2c(o1)CCC2**

C-H: [c]1nc2c(o1)CCC2 + hydrogen atom ([H]); 5.126
C-H: [CH]1Cc2ncoc2C1 + hydrogen atom ([H]); 4.217
C-H: [CH]1CCc2ocnc21 + hydrogen atom ([H]); 3.867
C-H: [CH]1CCc2ncoc21 + hydrogen atom ([H]); 3.685

**COC(=O)c1cscc1N(C)C**

C-H: COC(=O)c1[c]scc1N(C)C + hydrogen atom ([H]); 5.115
C-H: COC(=O)c1cs[c]c1N(C)C + hydrogen atom ([H]); 5.113
C-C: CO[C]=O + CN(C)c1[c]csc1; 4.640
C-H: [CH2]OC(=O)c1cscc1N(C)C + hydrogen atom ([H]); 4.290
C-O: methoxy radical (C[O]) + CN(C)c1cscc1[C]=O; 4.267
C-N: COC(=O)c1[c]csc1 + C[N]C; 4.133
C-H: [CH2]N(C)c1cscc1C(=O)OC + hydrogen atom ([H]); 3.987
C-O: methyl radical ([CH3]) + CN(C)c1cscc1C([O])=O; 3.678
C-N: C[N]c1cscc1C(=O)OC + methyl radical ([CH3]); 3.060

**COc1csc(Br)n1**

C-H: COc1[c]sc(Br)n1 + hydrogen atom ([H]); 5.183
C-O: methoxy radical (C[O]) + Brc1n[c]cs1; 4.555
C-H: [CH2]Oc1csc(Br)n1 + hydrogen atom ([H]); 4.270
C-Br: COc1cs[c]n1 + bromine atom ([Br]); 3.421
C-O: methyl radical ([CH3]) + [O]c1csc(Br)n1; 2.647